Conformers (computed, isolated molecules, atoms numbered as in the SMILES, hydrogens last, machine-learned potential, ±0.1 kcal/mol):

Cc1onc(C(=O)C(=O)CS(C)(=O)=O)c1C(F)(F)F

conformer: shape | energy above the lowest (kcal/mol)
- 1: N4-C5-C6-O7 167°; C5-C6-C8-O9 -55°; C6-C8-C10-S11 -73°; C8-C10-S11-C12 -61°; C5-C15-C16-F17 -171° | 0.00
- 2: N4-C5-C6-O7 169°; C5-C6-C8-O9 -56°; C6-C8-C10-S11 -73°; C8-C10-S11-C12 -62°; C5-C15-C16-F17 66° | 0.03
- 3: N4-C5-C6-O7 168°; C5-C6-C8-O9 -56°; C6-C8-C10-S11 -73°; C8-C10-S11-C12 -61°; C5-C15-C16-F17 -53° | 0.08
- 4: N4-C5-C6-O7 -174°; C5-C6-C8-O9 -119°; C6-C8-C10-S11 46°; C8-C10-S11-C12 56°; C5-C15-C16-F17 178° | 1.62

Cc1onc(C(=O)Nc2cnno2)c1F

- 1: N4-C5-C6-O7 -180°; C5-C6-N8-C9 180°; C6-N8-C9-C10 1° | 0.00
- 2: N4-C5-C6-O7 1°; C5-C6-N8-C9 -179°; C6-N8-C9-C10 0° | 3.53
- 3: N4-C5-C6-O7 -180°; C5-C6-N8-C9 -180°; C6-N8-C9-C10 179° | 5.27